Proton affinities (calculated, gas phase, 298.15 K, machine-learned potential, ±1.8 kJ/mol):

N#CCc1ccncc1

ion formed: atom | proton affinity (kJ/mol)
- N#CCc1cc[nH+]cc1: N | 910
- [NH+]#CCc1ccncc1: N | 784

C=C(C)CC(=N)N

- C=C(C)CC(N)=[NH2+]: N | 987

C=CCCC(=N)N

- C=CCCC(N)=[NH2+]: N | 997